**Calculated molecules in contact (gas phase, best geometry found, against the relaxed molecules far apart, from a machine-learned potential, ±0.1 kcal/mol)**

pair                                               interaction energy (kcal/mol)  closest contact
hydrogen bromide (Br) with neopentane (CC(C)(C)C)  -1.6                           H···H 2.35 Å
CS/C=C/CN with water (O)                           -5.2                           S···H 2.42 Å
CC(=O)CCCl with furan (c1ccoc1)                    -5.4                           H···O 2.54 Å
O=CCC(=O)Cl with benzonitrile (N#Cc1ccccc1)        -6.5                           O···H 2.39 Å
furan (c1ccoc1) with OC=O                          -6.9                           O···H 1.86 Å
C#CC[C@@H](O)S with N-methylacetamide (CNC(C)=O)   -9.8                           H···O 1.75 Å

19
Br and CC(C)(C)C, interaction energy -1.6 kcal/mol
Br 1.75 4.00 0.58
H 1.05 2.81 0.27
C -0.33 0.78 -1.00
C -0.16 -0.40 -0.05
C 0.51 -1.55 -0.79
C -1.54 -0.85 0.45
C 0.69 0.02 1.14
H 0.64 1.12 -1.37
H -0.82 1.62 -0.50
H -0.94 0.51 -1.86
H 0.63 -2.41 -0.13
H 1.50 -1.26 -1.14
H -0.08 -1.86 -1.65
H -2.04 -0.04 0.98
H -2.17 -1.15 -0.39
H -1.44 -1.70 1.13
H 1.68 0.35 0.81
H 0.23 0.84 1.69
H 0.83 -0.81 1.83

18
CS/C=C/CN and O, interaction energy -5.2 kcal/mol
C -1.92 0.46 2.10
S -1.90 -0.70 0.72
C -0.16 -0.93 0.57
C 0.48 -0.92 -0.60
C 1.96 -1.15 -0.73
N 2.69 -0.02 -1.30
H -2.96 0.63 2.35
H -1.45 1.40 1.81
H -1.41 0.03 2.96
H 0.37 -1.13 1.49
H -0.07 -0.68 -1.51
H 2.38 -1.38 0.25
H 2.14 -2.02 -1.36
H 2.45 0.83 -0.80
H 2.39 0.14 -2.26
O -1.29 1.96 -1.22
H -1.64 1.16 -0.81
H -2.04 2.34 -1.68

22
CC(=O)CCCl and c1ccoc1, interaction energy -5.4 kcal/mol
C 1.13 1.98 -1.16
C -0.14 1.73 -0.41
O -1.23 1.97 -0.87
C 0.02 1.14 0.98
C -1.31 0.97 1.68
Cl -1.07 0.20 3.27
H 1.70 1.05 -1.24
H 0.90 2.35 -2.16
H 1.75 2.70 -0.63
H 0.69 1.77 1.56
H 0.52 0.17 0.88
H -1.98 0.34 1.12
H -1.79 1.93 1.87
C 0.92 -2.52 -0.17
C 0.62 -1.86 -1.41
C -0.66 -1.42 -1.30
O -1.18 -1.75 -0.09
C -0.20 -2.41 0.59
H 1.83 -2.99 0.12
H 1.26 -1.75 -2.26
H -1.31 -0.87 -1.96
H -0.46 -2.73 1.58